Proton affinities of CC(=O)Oc1nc2ccc(C=O)cc2[nH]1, computed (isolated molecules, 298.15 K, machine-learned potential, ±0.6 kcal/mol):

| ion formed | atom | proton affinity (kcal/mol) |
| --- | --- | --- |
| CC(=O)Oc1[nH]c2cc(C=O)ccc2[nH+]1 | N | 223.7 |
| CC(=O)Oc1nc2ccc(C=[OH+])cc2[nH]1 | O | 211.4 |